Enthalpies of isomers, calculated (isolated molecules, 298.15 K):

C4H5F2NO3 (±0.8 kJ/mol):

isomer                           enthalpy above the lowest of these (kJ/mol)
O=[N+]([O-])[C@@H](O)/C=C/C(F)F  0
O=[N+]([O-])[C@@H](O)/C=C\C(F)F  10

C8H8S2 (±0.8 kJ/mol):

isomer              enthalpy above the lowest of these (kJ/mol)
C=C(/C=C/S)c1cccs1  0
C=C(/C=C\S)c1cccs1  5

C9H17NS2 (±2 kJ/mol):

isomer                            enthalpy above the lowest of these (kJ/mol)
NC[C@@H]1CS[C@@H]2CSCC[C@H]2C1    0
N[C@@H]1CC[C@H]2CCCCS[C@@H]2S1    17
CN[C@@H]1CS[C@@]2(C)CSCC[C@@H]12  25
CS[C@@H]1CCCN[C@H]2CCS[C@H]21     48
CS[C@@H]1[C@H]2CSCC[C@@H]2CN1C    52
CS[C@@H]1C[C@H]2CNC[C@@H]2CCS1    58
C1CSCC[C@@H]2SCNC[C@H]2C1         58
C1CSCC[C@@H]2CSCN[C@H]2C1         71

C8H14O3S (±0.9 kJ/mol):

isomer                      enthalpy above the lowest of these (kJ/mol)
CC(C)/C=C/C(=O)CS(C)(=O)=O  0
CC(C)/C=C\C(=O)CS(C)(=O)=O  10

C13H11BClF (±3 kJ/mol):

isomer                     enthalpy above the lowest of these (kJ/mol)
Fc1ccc(BCc2ccc(Cl)cc2)cc1  0
Fc1ccc(CBc2ccc(Cl)cc2)cc1  3

C8H11NO3 (±0.9 kJ/mol):

isomer                    enthalpy above the lowest of these (kJ/mol)
C=C/C=C(\CN)C(=O)CC(=O)O  0
C=C/C=C(/CN)C(=O)CC(=O)O  6

C15H23BrF3NOS (±1.3 kJ/mol):

isomer                                                enthalpy above the lowest of these (kJ/mol)
CN1CCC[C@@H](CC[C@@H]2CCCCS2)[C@@]1(Br)C(=O)C(F)(F)F  0
CN1CCC[C@@H](CC[C@H]2CCCCS2)[C@]1(Br)C(=O)C(F)(F)F    13
CN1CCC[C@@H](CC[C@@H]2CCCCS2)[C@]1(Br)C(=O)C(F)(F)F   16
CN1CCC[C@@H](CC[C@H]2CCCCS2)[C@@]1(Br)C(=O)C(F)(F)F   19

C7H14N2O3 (±2 kJ/mol):

isomer                                  enthalpy above the lowest of these (kJ/mol)
CC[C@@H](CC(=O)O)C(=O)NCN               0
CN(C)N1CCO[C@@H](C(=O)O)C1              245
CC(C)(C)CNC(=O)C[N+](=O)[O-]            307
COC[C@@H]1C[C@H]([N+](=O)[O-])C[C@H]1N  406
CO[C@@H]1CCC[C@H](N[N+](=O)[O-])C1      435